**Isomers, computed (isolated molecules, 298.15 K, machine-learned potential, ±1.1 kJ/mol)**

**C6H10N2O2**

isomer,relative enthalpy (kJ/mol)
C=C(C)CC(=O)O/N=C/N,16.1
C=C(C)CC(=O)O/N=C\N,0.0

**C12H20ClNO**

isomer,relative enthalpy (kJ/mol)
C=C(CCl)[C@H]1CC[C@]2(N)C[C@H](O)C[C@H]2C1,9.1
C=C(CCl)[C@H]1CC[C@]2(N)C[C@H](O)C[C@@H]2C1,6.6
C=C(CCl)[C@H]1CC[C@@]2(N)C[C@H](O)C[C@H]2C1,5.9
C=C(CCl)[C@H]1CC[C@]2(N)C[C@@H](O)C[C@H]2C1,0.0

**C13H17N3O3**

isomer,relative enthalpy (kJ/mol)
NC(=O)[C@H]1CCC[C@H]1NC(=O)c1ccc(N)c(O)c1,6.4
NC(=O)[C@H]1CCC[C@@H]1NC(=O)c1ccc(N)c(O)c1,0.0

**C13H28F2N3O2PSSi**

isomer,relative enthalpy (kJ/mol)
COC(=O)[C@H]1NC[C@](S)(NN)C[C@]1(C(F)(F)P(C)C)[Si](C)(C)C,19.2
COC(=O)[C@H]1NC[C@](S)(NN)C[C@@]1(C(F)(F)P(C)C)[Si](C)(C)C,15.0
COC(=O)[C@H]1NC[C@@](S)(NN)C[C@@]1(C(F)(F)P(C)C)[Si](C)(C)C,10.3
COC(=O)[C@H]1NC[C@@](S)(NN)C[C@]1(C(F)(F)P(C)C)[Si](C)(C)C,0.0